Calculated conformers (isolated molecules, atoms numbered as in the SMILES, hydrogens last, machine-learned potential, ±0.1 kcal/mol)

CN(/C=C\OC(F)(F)F)CCC#N

{"conformer": "1", "shape": "C1-N2-C3-C4 -170°; C3-C4-O5-C6 -114°; C4-O5-C6-F7 -177°; C1-N2-C10-C11 91°; N2-C10-C11-C12 -63°", "energy_above_the_lowest_kcal_per_mol": 0.00}
{"conformer": "2", "shape": "C1-N2-C3-C4 -172°; C3-C4-O5-C6 -132°; C4-O5-C6-F7 -178°; C1-N2-C10-C11 -108°; N2-C10-C11-C12 61°", "energy_above_the_lowest_kcal_per_mol": 0.53}
{"conformer": "3", "shape": "C1-N2-C3-C4 -158°; C3-C4-O5-C6 -123°; C4-O5-C6-F7 -176°; C1-N2-C10-C11 76°; N2-C10-C11-C12 -178°", "energy_above_the_lowest_kcal_per_mol": 0.65}
{"conformer": "4", "shape": "C1-N2-C3-C4 -7°; C3-C4-O5-C6 121°; C4-O5-C6-F7 58°; C1-N2-C10-C11 -71°; N2-C10-C11-C12 -179°", "energy_above_the_lowest_kcal_per_mol": 0.73}

CN(/C=C/OC(F)(F)F)CP(C)C

{"conformer": "1", "shape": "C1-N2-C3-C4 5°; C3-C4-O5-C6 -114°; C4-O5-C6-F7 -58°; C1-N2-C10-P11 64°; N2-C10-P11-C12 79°", "energy_above_the_lowest_kcal_per_mol": 0.00}
{"conformer": "2", "shape": "C1-N2-C3-C4 9°; C3-C4-O5-C6 118°; C4-O5-C6-F7 57°; C1-N2-C10-P11 -74°; N2-C10-P11-C12 -179°", "energy_above_the_lowest_kcal_per_mol": 0.15}
{"conformer": "3", "shape": "C1-N2-C3-C4 -7°; C3-C4-O5-C6 110°; C4-O5-C6-F7 176°; C1-N2-C10-P11 102°; N2-C10-P11-C12 -47°", "energy_above_the_lowest_kcal_per_mol": 1.07}
{"conformer": "4", "shape": "C1-N2-C3-C4 -158°; C3-C4-O5-C6 -114°; C4-O5-C6-F7 64°; C1-N2-C10-P11 -111°; N2-C10-P11-C12 -48°", "energy_above_the_lowest_kcal_per_mol": 1.42}
{"conformer": "5", "shape": "C1-N2-C3-C4 -145°; C3-C4-O5-C6 179°; C4-O5-C6-F7 179°; C1-N2-C10-P11 -145°; N2-C10-P11-C12 74°", "energy_above_the_lowest_kcal_per_mol": 2.11}

CN(/C=C\Oc1ccccc1)CC1CC1

{"conformer": "1", "shape": "C1-N2-C3-C4 153°; C3-C4-O5-C6 126°; C4-O5-C6-C7 -14°; C1-N2-C12-C13 -70°; N2-C12-C13-C14 89°", "energy_above_the_lowest_kcal_per_mol": 0.00}
{"conformer": "2", "shape": "C1-N2-C3-C4 -11°; C3-C4-O5-C6 124°; C4-O5-C6-C7 169°; C1-N2-C12-C13 -65°; N2-C12-C13-C14 91°", "energy_above_the_lowest_kcal_per_mol": 0.15}
{"conformer": "3", "shape": "C1-N2-C3-C4 -11°; C3-C4-O5-C6 121°; C4-O5-C6-C7 -15°; C1-N2-C12-C13 -67°; N2-C12-C13-C14 160°", "energy_above_the_lowest_kcal_per_mol": 0.15}
{"conformer": "4", "shape": "C1-N2-C3-C4 165°; C3-C4-O5-C6 138°; C4-O5-C6-C7 -19°; C1-N2-C12-C13 -61°; N2-C12-C13-C14 -152°", "energy_above_the_lowest_kcal_per_mol": 0.74}
{"conformer": "5", "shape": "C1-N2-C3-C4 30°; C3-C4-O5-C6 -143°; C4-O5-C6-C7 -158°; C1-N2-C12-C13 -165°; N2-C12-C13-C14 -168°", "energy_above_the_lowest_kcal_per_mol": 0.89}

CN(/C=C/Oc1ccccc1)CC=O

{"conformer": "1", "shape": "C1-N2-C3-C4 -6°; C3-C4-O5-C6 -123°; C4-O5-C6-C7 19°; C1-N2-C12-C13 -68°; N2-C12-C13-O14 -1°", "energy_above_the_lowest_kcal_per_mol": 0.00}
{"conformer": "2", "shape": "C1-N2-C3-C4 148°; C3-C4-O5-C6 126°; C4-O5-C6-C7 162°; C1-N2-C12-C13 -72°; N2-C12-C13-O14 2°", "energy_above_the_lowest_kcal_per_mol": 0.18}
{"conformer": "3", "shape": "C1-N2-C3-C4 6°; C3-C4-O5-C6 -131°; C4-O5-C6-C7 -163°; C1-N2-C12-C13 64°; N2-C12-C13-O14 -142°", "energy_above_the_lowest_kcal_per_mol": 0.89}
{"conformer": "4", "shape": "C1-N2-C3-C4 153°; C3-C4-O5-C6 138°; C4-O5-C6-C7 165°; C1-N2-C12-C13 -79°; N2-C12-C13-O14 -153°", "energy_above_the_lowest_kcal_per_mol": 1.00}